Bond strengths, computed (gas phase, 298.15 K, ±0.5 kcal/mol)

NC1CCCCC1O

bond,radicals formed,bond dissociation enthalpy (kcal/mol)
C-N,[NH2] (amino radical) + OC1[CH]CCCC1,89.8
C-H,N[C]1CCCCC1O + [H] (hydrogen atom),92.5
C-H,NC1CCCC[C]1O + [H] (hydrogen atom),92.9
C-H,NC1CC[CH]CC1O + [H] (hydrogen atom),99.1
C-O,NC1[CH]CCCC1 + [OH] (hydroxyl radical),99.1
C-H,NC1C[CH]CCC1O + [H] (hydrogen atom),99.2
C-H,NC1[CH]CCCC1O + [H] (hydrogen atom),99.4
C-H,NC1CCC[CH]C1O + [H] (hydrogen atom),100.1
N-H,[NH]C1CCCCC1O + [H] (hydrogen atom),100.9
O-H,NC1CCCCC1[O] + [H] (hydrogen atom),107.2

O=C1C=CC(=O)C(S)=C1

bond,radicals formed,bond dissociation enthalpy (kcal/mol)
S-H,O=C1C=CC(=O)C([S])=C1 + [H] (hydrogen atom),88.4
C-S,O=C1[C]=CC(=O)C=C1 + [SH] (sulfanyl radical),91.9
C-H,O=C1C=[C]C(=O)C(S)=C1 + [H] (hydrogen atom),113.1
C-H,O=C1[C]=CC(=O)C(S)=C1 + [H] (hydrogen atom),113.5
C-H,O=C1[C]=C(S)C(=O)C=C1 + [H] (hydrogen atom),113.8

COC(=O)CC(N)C=O

bond,radicals formed,bond dissociation enthalpy (kcal/mol)
C-C,[CH2]C(=O)OC + N[CH]C=O,62.2
C-H,COC(=O)C[C](N)C=O + [H] (hydrogen atom),73.2
C-C,COC(=O)C[CH]N + [CH]=O (formyl radical),76.1
C-N,COC(=O)C[CH]C=O + [NH2] (amino radical),78.4
C-O,[CH3] (methyl radical) + NC(C=O)CC([O])=O,89.7
C-H,COC(=O)CC(N)[C]=O + [H] (hydrogen atom),89.7
C-C,CO[C]=O + [CH2]C(N)C=O,95.0
C-H,COC(=O)[CH]C(N)C=O + [H] (hydrogen atom),95.8
C-H,[CH2]OC(=O)CC(N)C=O + [H] (hydrogen atom),99.8
C-O,C[O] (methoxy radical) + NC(C=O)C[C]=O,101.6
N-H,COC(=O)CC([NH])C=O + [H] (hydrogen atom),102.0